Bond lengths and angles, calculated (gas phase, atoms numbered as in the SMILES, hydrogens last)

C1CNC[C@@H](CCC[C@@H]2CCC[C@@H]3CCCC[C@H]3C2)C1

bond: length (Å)
C1-C2: 1.525
C2-N3: 1.459
N3-C4: 1.458
C4-C5: 1.530
C5-C6: 1.524
C6-C7: 1.525
C7-C8: 1.527
C8-C9: 1.532
C9-C10: 1.532
C10-C11: 1.527
C11-C12: 1.528
C12-C13: 1.531
C13-C14: 1.528
C14-C15: 1.525
C15-C16: 1.525
C16-C17: 1.525
C17-C18: 1.529
C18-C19: 1.534
C5-C20: 1.528
C20-C1: 1.526
C19-C9: 1.535
C18-C13: 1.532

angle: value (degrees)
C2-C1-C20: 110.5
C1-C2-N3: 113.7
C2-N3-C4: 111.6
N3-C4-C5: 115.0
C4-C5-C6: 110.3
C4-C5-C20: 109.1
C6-C5-C20: 112.8
C5-C6-C7: 114.2
C6-C7-C8: 113.4
C7-C8-C9: 115.5
C8-C9-C10: 109.0
C8-C9-C19: 110.9
C10-C9-C19: 110.7
C9-C10-C11: 116.6

C1CNC[C@@H](CCC[C@@H]2CCC[C@H]3CCCC[C@@H]3C2)C1

bond: length (Å)
C1-C2: 1.525
C2-N3: 1.459
N3-C4: 1.458
C4-C5: 1.530
C5-C6: 1.526
C6-C7: 1.527
C7-C8: 1.526
C8-C9: 1.534
C9-C10: 1.532
C10-C11: 1.529
C11-C12: 1.528
C12-C13: 1.531
C13-C14: 1.539
C14-C15: 1.522
C15-C16: 1.536
C16-C17: 1.533
C17-C18: 1.528
C18-C19: 1.530
C5-C20: 1.527
C20-C1: 1.526
C19-C9: 1.529
C18-C13: 1.546

angle: value (degrees)
C2-C1-C20: 110.7
C1-C2-N3: 113.6
C2-N3-C4: 111.4
N3-C4-C5: 115.0
C4-C5-C6: 109.7
C4-C5-C20: 109.3
C6-C5-C20: 112.9
C5-C6-C7: 115.6
C6-C7-C8: 113.3
C7-C8-C9: 115.1
C8-C9-C10: 111.2
C8-C9-C19: 110.7
C10-C9-C19: 115.2
C9-C10-C11: 113.3

F[C@@H]1CCCCO1

bond: length (Å)
F1-C2: 1.395
C2-C3: 1.514
C3-C4: 1.524
C4-C5: 1.524
C5-C6: 1.515
C6-O7: 1.431
O7-C2: 1.379

angle: value (degrees)
F1-C2-C3: 107.9
F1-C2-O7: 109.3
C3-C2-O7: 113.8
C2-C3-C4: 110.9
C3-C4-C5: 109.2
C4-C5-C6: 109.6
C5-C6-O7: 111.6
C6-O7-C2: 114.0

O[C@@H](Br)/C=C/CF

bond: length (Å)
O1-C2: 1.374
C2-Br3: 2.002
C2-C4: 1.483
C4=C5: 1.331
C5-C6: 1.488
C6-F7: 1.391

angle: value (degrees)
O1-C2-Br3: 110.7
O1-C2-C4: 111.3
Br3-C2-C4: 107.7
C2-C4-C5: 123.5
C4-C5-C6: 122.2
C5-C6-F7: 109.8

O[C@@H](Br)/C=C\CF

bond: length (Å)
O1-C2: 1.366
C2-Br3: 2.006
C2-C4: 1.491
C4=C5: 1.337
C5-C6: 1.497
C6-F7: 1.406

angle: value (degrees)
O1-C2-Br3: 111.2
O1-C2-C4: 117.8
Br3-C2-C4: 105.7
C2-C4-C5: 128.1
C4-C5-C6: 126.9
C5-C6-F7: 110.7

O=C(O)[C@@H](O)Nc1ccncc1

bond: length (Å)
O1=C2: 1.199
C2-O3: 1.332
C2-C4: 1.535
C4-O5: 1.420
C4-N6: 1.422
N6-C7: 1.393
C7:C8: 1.394
C8:C9: 1.390
C9:N10: 1.333
N10:C11: 1.338
C11:C12: 1.384
C12:C7: 1.395

angle: value (degrees)
O1-C2-O3: 123.3
O1-C2-C4: 122.7
O3-C2-C4: 114.0
C2-C4-O5: 110.3
C2-C4-N6: 108.3
O5-C4-N6: 113.0
C4-N6-C7: 120.0
N6-C7-C8: 122.2
N6-C7-C12: 120.0
C8-C7-C12: 117.7
C7-C8-C9: 118.4
C8-C9-N10: 124.7
C9-N10-C11: 116.0
N10-C11-C12: 124.3